Computed vibrations (isolated molecules, harmonic):

Cc1ccccc1N(CN)CC#N, C10H13N3:

Vibrational wavenumbers, cm⁻¹: 47, 54, 82, 127, 153, 168, 200, 228, 264, 284, 331, 345, 359, 395, 453, 474, 546, 555, 616, 642, 733, 748, 782, 816, 843, 875, 897, 931, 956, 996, 1000, 1002, 1053, 1064, 1075, 1113, 1140, 1179, 1196, 1219, 1241, 1263, 1313, 1322, 1344, 1362, 1383, 1412, 1451, 1469, 1482, 1492, 1510, 1531, 1538, 1629, 1650, 1653, 2281, 2979, 3033, 3050, 3092, 3100, 3135, 3146, 3172, 3188, 3200, 3210, 3521, 3616
Zero-point energy: 5.933 eV
Entropy at 298.15 K (vibrations below 60 cm^-1 counted as 60): 465.2 J/(mol K)
Rotational constants (GHz): 1.151, 0.596, 0.544

Cc1ccccc1N(CO)C(=O)c1ccc(/C=N\O)nn1, C14H14N4O3:

Vibrational wavenumbers, cm⁻¹: 21, 31, 42, 56, 67, 95, 113, 139, 150, 163, 177, 196, 228, 267, 306, 314, 329, 342, 368, 387, 410, 459, 465, 499, 513, 537, 558, 582, 610, 628, 658, 682, 712, 737, 746, 754, 781, 805, 815, 848, 864, 877, 883, 932, 949, 959, 998, 1012, 1019, 1028, 1064, 1068, 1069, 1092, 1104, 1130, 1155, 1174, 1181, 1205, 1229, 1238, 1266, 1303, 1311, 1321, 1333, 1375, 1400, 1411, 1414, 1442, 1466, 1474, 1488, 1493, 1512, 1515, 1534, 1590, 1623, 1629, 1655, 1694, 1711, 3041, 3068, 3112, 3133, 3141, 3176, 3182, 3195, 3202, 3209, 3223, 3270, 3681, 3837
Zero-point energy: 7.393 eV
Entropy at 298.15 K (vibrations below 60 cm^-1 counted as 60): 586.1 J/(mol K)
Rotational constants (GHz): 0.974, 0.136, 0.132

Cc1ccccc1/N=C/[C@@H]1[C@H](CCO)COC[C@H]1C(C)C, C18H27NO2:

Vibrational wavenumbers, cm⁻¹: 15, 32, 43, 47, 56, 86, 98, 113, 129, 161, 172, 195, 204, 231, 237, 246, 258, 278, 292, 311, 319, 330, 388, 418, 425, 441, 456, 473, 486, 526, 536, 553, 560, 568, 619, 628, 678, 734, 761, 776, 795, 841, 854, 873, 888, 908, 930, 943, 950, 956, 975, 977, 992, 998, 1006, 1007, 1020, 1064, 1065, 1066, 1074, 1106, 1115, 1129, 1135, 1140, 1173, 1181, 1184, 1196, 1214, 1223, 1233, 1242, 1250, 1264, 1278, 1303, 1310, 1318, 1323, 1325, 1343, 1356, 1368, 1375, 1379, 1396, 1398, 1406, 1409, 1412, 1418, 1426, 1428, 1462, 1474, 1485, 1486, 1495, 1503, 1505, 1506, 1514, 1518, 1520, 1526, 1534, 1628, 1647, 1703, 2984, 2998, 2999, 3008, 3012, 3021, 3027, 3030, 3036, 3038, 3040, 3055, 3085, 3088, 3102, 3103, 3106, 3110, 3111, 3119, 3123, 3130, 3173, 3177, 3192, 3207, 3744
Zero-point energy: 11.540 eV
Entropy at 298.15 K (vibrations below 60 cm^-1 counted as 60): 630.3 J/(mol K)
Rotational constants (GHz): 0.436, 0.176, 0.144

Cc1ccccc1/N=N/[C@@H]1C[C@@H]2C[C@H](C)C[C@]23CNC[C@H]3O1, C18H25N3O:

Vibrational wavenumbers, cm⁻¹: 10, 31, 34, 86, 99, 105, 125, 154, 173, 176, 186, 198, 222, 244, 252, 303, 316, 326, 364, 397, 418, 432, 444, 471, 488, 510, 540, 550, 553, 581, 597, 611, 636, 669, 679, 716, 728, 776, 795, 798, 809, 851, 883, 897, 902, 913, 924, 930, 967, 972, 984, 1002, 1003, 1009, 1017, 1035, 1050, 1059, 1064, 1065, 1073, 1079, 1104, 1128, 1131, 1152, 1161, 1170, 1173, 1180, 1197, 1205, 1215, 1228, 1237, 1241, 1255, 1277, 1291, 1301, 1308, 1310, 1331, 1332, 1340, 1344, 1354, 1367, 1372, 1376, 1395, 1415, 1420, 1434, 1473, 1479, 1488, 1493, 1502, 1502, 1505, 1507, 1508, 1513, 1523, 1531, 1538, 1569, 1631, 1652, 2966, 2991, 3004, 3030, 3035, 3040, 3047, 3048, 3048, 3053, 3086, 3094, 3098, 3102, 3106, 3107, 3107, 3112, 3116, 3138, 3177, 3190, 3204, 3216, 3573
Zero-point energy: 11.166 eV
Entropy at 298.15 K (vibrations below 60 cm^-1 counted as 60): 592.1 J/(mol K)
Rotational constants (GHz): 0.703, 0.127, 0.114